Relaxed molecules: calculated positions (pm); atoms in the order of the SMILES, hydrogens last

COC[C@H](N)CC(C)=O:

C1: at (4.0, -176.5, -292.7)
O2: at (22.7, -137.6, -158.7)
C3: at (-94.9, -83.4, -103.5)
C4: at (-68.1, -43.5, 40.2)
N5: at (-193.0, 6.4, 97.2)
C6: at (37.0, 65.6, 45.5)
C7: at (80.3, 103.0, 185.3)
C8: at (187.8, 208.0, 195.9)
O9: at (31.8, 51.6, 284.1)
H10: at (-74.0, -252.7, -301.1)
H11: at (-23.8, -91.0, -355.1)
H12: at (98.1, -217.6, -328.1)
H13: at (-127.7, 4.4, -160.7)
H14: at (-175.9, -157.6, -107.0)
H15: at (-29.2, -131.3, 92.9)
H16: at (-264.2, -65.6, 92.5)
H17: at (-177.9, 25.2, 195.4)
H18: at (-1.3, 155.8, -3.1)
H19: at (125.6, 34.8, -10.6)
H20: at (154.5, 299.9, 147.6)
H21: at (277.5, 174.8, 143.6)
H22: at (210.7, 227.3, 300.3)

CC(=O)CC(=O)[C@H](O)C=O:

C1: at (-15.3, 158.4, -207.3)
C2: at (29.5, 44.9, -119.9)
O3: at (140.4, 39.0, -71.5)
C4: at (-71.0, -65.8, -93.9)
C5: at (-28.0, -144.5, 27.0)
O6: at (4.0, -260.9, 23.5)
C7: at (-22.5, -69.2, 159.4)
O8: at (-85.8, 55.0, 154.1)
C9: at (122.2, -52.9, 202.8)
O10: at (160.4, 53.0, 246.0)
H11: at (68.8, 222.8, -230.8)
H12: at (-60.8, 120.3, -298.7)
H13: at (-91.7, 215.1, -154.0)
H14: at (-169.9, -22.9, -78.6)
H15: at (-73.9, -132.5, -180.0)
H16: at (-69.6, -135.6, 233.1)
H17: at (-23.1, 117.5, 193.8)
H18: at (186.5, -141.4, 195.2)